**Effects of one substituent (computed, isolated molecules, 298.15 K, ±0.5 kcal/mol)**

Bond dissociation enthalpy

{"substituent": "ethynyl", "molecule": "C#Cc1cccc(NCCl)c1", "product": "C#Cc1c[c]ccc1 + [NH]CCl", "bond_dissociation_enthalpy_kcal_per_mol": 102.9}
{"substituent": "vinyl", "molecule": "C=Cc1cccc(NCCl)c1", "product": "C=Cc1c[c]ccc1 + [NH]CCl", "bond_dissociation_enthalpy_kcal_per_mol": 102.9}
{"substituent": "hydroxy", "molecule": "Oc1cccc(NCCl)c1", "product": "Oc1c[c]ccc1 + [NH]CCl", "bond_dissociation_enthalpy_kcal_per_mol": 102.9}
{"substituent": "amino", "molecule": "Nc1cccc(NCCl)c1", "product": "Nc1c[c]ccc1 + [NH]CCl", "bond_dissociation_enthalpy_kcal_per_mol": 103.0}
{"substituent": "acetyl", "molecule": "CC(=O)c1cccc(NCCl)c1", "product": "CC(=O)c1c[c]ccc1 + [NH]CCl", "bond_dissociation_enthalpy_kcal_per_mol": 103.2}
{"substituent": "formyl", "molecule": "O=Cc1cccc(NCCl)c1", "product": "O=Cc1c[c]ccc1 + [NH]CCl", "bond_dissociation_enthalpy_kcal_per_mol": 103.2}
{"substituent": "trifluoromethyl", "molecule": "FC(F)(F)c1cccc(NCCl)c1", "product": "FC(F)(F)c1c[c]ccc1 + [NH]CCl", "bond_dissociation_enthalpy_kcal_per_mol": 103.3}
{"substituent": "carbamoyl", "molecule": "NC(=O)c1cccc(NCCl)c1", "product": "NC(=O)c1c[c]ccc1 + [NH]CCl", "bond_dissociation_enthalpy_kcal_per_mol": 103.4}

Deprotonation enthalpy

{"substituent": "formyl", "molecule": "NC(C=O)C(=O)NCC(F)(F)F", "product": "N[C-](C=O)C(=O)NCC(F)(F)F", "deprotonation_enthalpy_kcal_per_mol": 333.7}
{"substituent": "methoxycarbonyl", "molecule": "COC(=O)C(N)C(=O)NCC(F)(F)F", "product": "COC(=O)[C-](N)C(=O)NCC(F)(F)F", "deprotonation_enthalpy_kcal_per_mol": 340.3}
{"substituent": "trifluoromethyl", "molecule": "NC(C(=O)NCC(F)(F)F)C(F)(F)F", "product": "N[C-](C(=O)NCC(F)(F)F)C(F)(F)F", "deprotonation_enthalpy_kcal_per_mol": 350.3}
{"substituent": "vinyl", "molecule": "C=CC(N)C(=O)NCC(F)(F)F", "product": "C=C[C-](N)C(=O)NCC(F)(F)F", "deprotonation_enthalpy_kcal_per_mol": 350.4}
{"substituent": "acetamido", "molecule": "CC(=O)NC(N)C(=O)NCC(F)(F)F", "product": "CC(=O)N[C-](N)C(=O)NCC(F)(F)F", "deprotonation_enthalpy_kcal_per_mol": 361.4}
{"substituent": "tert-butyl", "molecule": "CC(C)(C)C(N)C(=O)NCC(F)(F)F", "product": "CC(C)(C)[C-](N)C(=O)NCC(F)(F)F", "deprotonation_enthalpy_kcal_per_mol": 368.5}
{"substituent": "ethyl", "molecule": "CCC(N)C(=O)NCC(F)(F)F", "product": "CC[C-](N)C(=O)NCC(F)(F)F", "deprotonation_enthalpy_kcal_per_mol": 368.7}
{"substituent": "amino", "molecule": "NC(N)C(=O)NCC(F)(F)F", "product": "N[C-](N)C(=O)NCC(F)(F)F", "deprotonation_enthalpy_kcal_per_mol": 370.0}